## Calculated geometry (gas phase, Å, at the energy minimum)

### FCc1cc(C2CCC2)on1, C8H10FNO

21
C8H10FNO
C -1.258 -1.342 -1.615
C -1.116 -0.624 -0.398
H -0.208 0.469 2.073
H -3.271 -1.890 -2.069
C -0.043 0.174 -0.621
H 2.020 1.075 3.012
F -2.366 -3.326 -1.008
H -2.020 -2.820 -2.932
C 0.693 1.150 0.209
H -1.711 -0.705 0.493
C 2.082 0.748 0.772
C 1.713 1.508 2.064
C 0.227 1.379 1.661
H 0.774 2.099 -0.324
H -0.439 2.217 1.853
H 2.044 2.544 2.020
H 2.124 -0.327 0.942
N -0.345 -1.008 -2.490
C -2.287 -2.349 -1.989
H 2.959 1.061 0.214
O 0.428 -0.034 -1.867

Rotational constants (GHz): 2.684, 0.554, 0.496

### FCc1cc(F)no1, C4H3F2NO

11
C4H3F2NO
O -0.899 -0.804 -0.795
C 0.855 -1.291 0.776
H 0.223 -1.916 1.407
H 1.412 -1.925 0.087
F 1.746 -0.612 1.574
H 0.636 1.743 0.548
N -1.581 0.247 -1.412
C -1.017 1.309 -0.921
C 0.022 1.051 0.006
F -1.429 2.499 -1.299
C 0.033 -0.300 0.030

Rotational constants (GHz): 5.422, 1.285, 1.046